Conformers (computed, isolated molecules, atoms numbered as in the SMILES, hydrogens last, machine-learned potential, ±0.1 kcal/mol)

**NC(=O)c1ccnc(NC(=O)n2nnc(Cc3nnn[nH]3)n2)n1**

{"conformer": "1", "shape": "H24-N1-C2-O3 -180°; N1-C2-C4-C5 180°; N7-C8-N9-C10 179°; C8-N9-C10-O11 1°; N9-C10-N12-N13 179°; hydrogen bond N21-H···N14 2.26 Å", "energy_above_the_lowest_kcal_per_mol": 0.00}
{"conformer": "2", "shape": "H24-N1-C2-O3 1°; N1-C2-C4-C5 179°; N7-C8-N9-C10 -179°; C8-N9-C10-O11 0°; N9-C10-N12-N13 -1°; hydrogen bond N21-H···N22 2.22 Å", "energy_above_the_lowest_kcal_per_mol": 0.10}
{"conformer": "3", "shape": "H24-N1-C2-O3 0°; N1-C2-C4-C5 -180°; N7-C8-N9-C10 180°; C8-N9-C10-O11 -1°; N9-C10-N12-N13 0°; hydrogen bond N21-H···N14 2.26 Å", "energy_above_the_lowest_kcal_per_mol": 0.16}
{"conformer": "4", "shape": "H24-N1-C2-O3 180°; N1-C2-C4-C5 180°; N7-C8-N9-C10 -179°; C8-N9-C10-O11 0°; N9-C10-N12-N13 1°; hydrogen bond N21-H···N14 2.24 Å", "energy_above_the_lowest_kcal_per_mol": 0.16}
{"conformer": "5", "shape": "H24-N1-C2-O3 -1°; N1-C2-C4-C5 179°; N7-C8-N9-C10 2°; C8-N9-C10-O11 0°; N9-C10-N12-N13 0°; hydrogen bond N21-H···N14 2.27 Å", "energy_above_the_lowest_kcal_per_mol": 2.49}

**NC(=O)c1ccnc(S(=O)(=O)Nc2ncc[nH]2)c1[N+](=O)[O-]**

{"conformer": "1", "shape": "H22-N1-C2-O3 0°; N1-C2-C4-C5 -147°; N7-C8-S9-O10 172°; C8-S9-N12-C13 60°; S9-N12-C13-N14 -132°; hydrogen bond N1-H···O21 2.10 Å; hydrogen bond N17-H···O10 2.24 Å", "energy_above_the_lowest_kcal_per_mol": 0.00}
{"conformer": "2", "shape": "H22-N1-C2-O3 0°; N1-C2-C4-C5 -139°; N7-C8-S9-O10 -150°; C8-S9-N12-C13 -60°; S9-N12-C13-N14 130°; hydrogen bond N17-H···O11 2.25 Å", "energy_above_the_lowest_kcal_per_mol": 0.49}
{"conformer": "3", "shape": "H22-N1-C2-O3 171°; N1-C2-C4-C5 140°; N7-C8-S9-O10 15°; C8-S9-N12-C13 60°; S9-N12-C13-N14 -128°; hydrogen bond N17-H···O10 2.28 Å", "energy_above_the_lowest_kcal_per_mol": 0.49}
{"conformer": "4", "shape": "H22-N1-C2-O3 -10°; N1-C2-C4-C5 53°; N7-C8-S9-O10 -147°; C8-S9-N12-C13 -66°; S9-N12-C13-N14 135°; hydrogen bond N12-H···O21 2.24 Å; hydrogen bond N17-H···O11 2.20 Å", "energy_above_the_lowest_kcal_per_mol": 1.59}

**NC(=O)c1ccnc2[nH]c(OC(F)(F)F)nc12**

{"conformer": "1", "shape": "H18-N1-C2-O3 -180°; N1-C2-C4-C5 180°; N9-C10-O11-C12 -179°; C10-O11-C12-F13 -61°; hydrogen bond N1-H···N16 2.07 Å", "energy_above_the_lowest_kcal_per_mol": 0.00}
{"conformer": "2", "shape": "H18-N1-C2-O3 0°; N1-C2-C4-C5 -180°; N9-C10-O11-C12 0°; C10-O11-C12-F13 -60°; hydrogen bond N1-H···N16 2.07 Å", "energy_above_the_lowest_kcal_per_mol": 2.51}

**NC(=O)c1ccnc2ccncc12**

{"conformer": "1", "shape": "H14-N1-C2-O3 165°; N1-C2-C4-C5 -41°", "energy_above_the_lowest_kcal_per_mol": 0.00}
{"conformer": "2", "shape": "H14-N1-C2-O3 -8°; N1-C2-C4-C5 -136°", "energy_above_the_lowest_kcal_per_mol": 0.52}

**NC(=O)c1ccnnc1**

{"conformer": "1", "shape": "H10-N1-C2-O3 7°; N1-C2-C4-C5 163°", "energy_above_the_lowest_kcal_per_mol": 0.00}
{"conformer": "2", "shape": "H10-N1-C2-O3 -163°; N1-C2-C4-C5 19°", "energy_above_the_lowest_kcal_per_mol": 0.76}

**NC(=O)c1ccoc1CC(=O)c1ccccc1S**

{"conformer": "1", "shape": "H19-N1-C2-O3 -165°; N1-C2-C4-C5 12°; O7-C8-C9-C10 55°; C8-C9-C10-O11 -122°; C9-C10-C12-C13 24°", "energy_above_the_lowest_kcal_per_mol": 0.00}
{"conformer": "2", "shape": "H19-N1-C2-O3 8°; N1-C2-C4-C5 163°; O7-C8-C9-C10 -93°; C8-C9-C10-O11 -81°; C9-C10-C12-C13 -18°; hydrogen bond N1-H···O11 1.98 Å", "energy_above_the_lowest_kcal_per_mol": 0.09}
{"conformer": "3", "shape": "H19-N1-C2-O3 -166°; N1-C2-C4-C5 3°; O7-C8-C9-C10 -103°; C8-C9-C10-O11 27°; C9-C10-C12-C13 46°", "energy_above_the_lowest_kcal_per_mol": 1.29}
{"conformer": "4", "shape": "H19-N1-C2-O3 9°; N1-C2-C4-C5 -4°; O7-C8-C9-C10 97°; C8-C9-C10-O11 -30°; C9-C10-C12-C13 -44°", "energy_above_the_lowest_kcal_per_mol": 1.31}